Calculated geometry (gas phase, Å, at the energy minimum)

**CCc1cccnc1CF, C8H10FN**

20
C8H10FN
C 0.8557 1.4313 0.1181
H -0.6062 -1.3204 2.0945
H 0.7216 2.1856 0.8834
C 2.0753 0.4924 -1.6991
H -0.1068 0.2478 2.7322
C -0.9197 -0.2898 2.2447
H 2.7001 2.2510 -0.6372
N 1.1897 -0.4923 -1.8535
H -1.8149 -1.2815 -1.5612
H 2.9142 0.4899 -2.3825
F -0.9864 -2.4300 -0.1442
H -0.4289 -2.2789 -2.0774
C 0.1347 -0.5245 -1.0314
C -1.2713 0.3618 0.9079
C 1.9546 1.4743 -0.7257
H -2.0926 -0.1834 0.4451
H -1.7800 -0.2843 2.9125
H -1.6225 1.3805 1.0822
C -0.0906 0.4201 -0.0219
C -0.8260 -1.6496 -1.2865

Rotational constants (GHz): 1.885, 1.236, 0.813

**FC(F)(F)C1=CC1, C4H3F3**

10
C4H3F3
C 0.6137 1.2706 0.3225
H 0.8918 -2.2037 0.2812
H -1.2209 -0.9130 -1.5629
C 0.2734 -1.3574 0.0550
F 1.8352 1.2249 0.8553
H -1.9426 -0.9903 0.1153
C 0.0959 -0.0790 0.0374
F -0.1784 1.9217 1.1795
F 0.6842 2.0071 -0.7905
C -1.0523 -0.8808 -0.4929

Rotational constants (GHz): 4.624, 2.060, 1.919

**C[S@@](=O)[C@H]1C=C[C@@H](c2ccco2)C=C1, C11H12O2S**

26
C11H12O2S
H -0.7830 -0.2941 -2.0195
C -1.4876 0.5347 -2.0485
C 0.3850 -1.2443 1.2885
C 0.5637 2.0955 -1.0850
C -0.1565 2.1128 0.2169
H 1.0294 3.0676 -1.2750
H 2.5140 -0.6837 -0.4064
H -1.7989 -3.2765 0.1864
C -1.0314 -2.8391 0.7971
H 1.2166 -2.1578 3.0729
C 1.5644 0.9988 -1.2140
S -0.6295 2.0420 -2.4986
H -1.9607 0.6690 -1.0787
H 2.1360 0.9533 -2.1330
C 0.5325 -2.1969 2.2435
O -1.5792 3.1596 -2.2761
H -0.5090 1.2584 2.0962
H -2.2354 0.3755 -2.8213
C 1.0421 0.0783 1.0553
H 1.7771 0.1729 1.8626
C -0.3953 -3.2409 1.9220
H -0.8892 2.8973 0.3528
H -0.5628 -4.1592 2.4555
C 0.0527 1.2064 1.1715
C 1.7754 0.0943 -0.2578
O -0.5705 -1.6237 0.3927

Rotational constants (GHz): 1.366, 0.381, 0.343

**C[S@@](=O)[C@H]1C=C[C@H](c2ccco2)C=C1, C11H12O2S**

26
C11H12O2S
C -0.1240 -0.8642 -1.5306
H 0.0054 -1.1483 -2.5664
C -3.1823 -0.8462 -1.3380
H 4.3186 0.3865 1.6807
C -0.8813 -1.4405 0.7817
H -2.6383 -0.1909 -2.0146
O -2.1307 -2.8368 -2.7065
C 1.3861 1.2970 0.8624
C 3.4528 0.9989 1.5113
H -0.6441 0.0377 2.2455
C 0.0797 0.8233 0.3107
H -1.2934 -2.1539 1.4850
C 0.2277 0.3509 -1.1104
C -0.5276 -0.2256 1.2014
H -4.1870 -1.0284 -1.7099
H 0.6682 1.0544 -1.8060
S -2.3684 -2.4442 -1.2966
C 1.8370 2.5096 1.2735
C -0.7346 -1.8821 -0.6338
O 2.3651 0.3608 1.0019
H 1.2740 3.4265 1.2729
H -3.2194 -0.4319 -0.3321
H -0.1767 -2.8222 -0.6890
H 3.8711 3.0496 2.0898
C 3.1916 2.3140 1.6984
H -0.5696 1.7062 0.3187

Rotational constants (GHz): 2.035, 0.289, 0.285

**C=C/C=C/C=C\C#CC, C9H10**

19
C9H10
H 0.0021 -1.4977 2.9871
H -0.8409 0.7730 -2.5974
C -2.6453 -0.0102 -3.3320
H -1.6700 -1.6999 1.2938
H -3.5052 -0.6427 -3.1558
H 3.5243 2.0909 2.5568
C -0.8165 -1.0614 1.1013
H 0.0824 0.2517 -0.3681
C 1.2975 -0.1519 1.9441
H 3.5847 1.8145 0.8160
C -1.6936 0.1335 -2.3993
C -1.7279 -0.5285 -1.1131
C -0.7703 -0.3895 -0.1737
H -2.5853 0.4984 -4.2821
H -2.5784 -1.1723 -0.9114
C 2.3021 0.5183 1.8721
C 3.5152 1.3234 1.7846
C 0.1262 -0.9507 2.0622
H 4.3990 0.7013 1.9148

Rotational constants (GHz): 3.261, 0.591, 0.502